Computed proton affinities (isolated molecules, 298.15 K, from a machine-learned potential, ±1.9 kJ/mol)

**Nc1ncc(Cl)cn1**

ion formed: atom, proton affinity (kJ/mol)
- Nc1ncc(Cl)c[nH+]1: N, 894
- [NH3+]c1ncc(Cl)cn1: N, 838

**CC(=O)C(C)(C)CN**

- CC(=O)C(C)(C)C[NH3+]: N, 953
- CC(=[OH+])C(C)(C)CN: O, 853

**N#CCC=NCO**

- N#CCC=[NH+]CO: N, 886
- [NH+]#CCC=NCO: N, 807
- N#CCC=NC[OH2+]: O, 770

**C#Cc1cc2nc(C)nnc2cc1C(=O)O**

- C#Cc1cc2nc(C)[nH+]nc2cc1C(=O)O: N, 914
- C#Cc1cc2nc(C)n[nH+]c2cc1C(=O)O: N, 889
- C#Cc1cc2[nH+]c(C)nnc2cc1C(=O)O: N, 881
- C#Cc1cc2nc(C)nnc2cc1C(O)=[OH+]: O, 849
- C#Cc1cc2nc(C)nnc2cc1C(=O)[OH2+]: O, 752